**Bonds broken and formed, calculated (gas phase, 298.15 K, bond dissociation enthalpies in kJ/mol, machine-learned potential, ±3 kJ/mol)**

O=C(NC12CCNC1CCCO2)c1cnncn1 + hydrogen chloride (Cl) -> O=C(NC12CCNC1CCCO2)c1ncnnc1Cl + hydrogen ([H][H]): ΔH 80.0 kJ/mol
  broken: C-H in O=C(NC12CCNC1CCCO2)c1cnncn1 457.9, Cl-H in hydrogen chloride (Cl) 431.1
  formed: C-Cl in O=C(NC12CCNC1CCCO2)c1ncnnc1Cl 373.6, H-H in hydrogen ([H][H]) 435.4